Bonds broken and formed, calculated (gas phase, 298.15 K, bond dissociation enthalpies in kcal/mol, from a machine-learned potential, ±0.6 kcal/mol)

C=CC=C(CCl)C(=O)c1ccccc1 + ClCl (chlorine) → ClCCl (dichloromethane) + C=CC=C(Cl)C(=O)c1ccccc1; broken C-C in C=CC=C(CCl)C(=O)c1ccccc1 97.2, Cl-Cl in ClCl (chlorine) 57.8; formed C-Cl in ClCCl (dichloromethane) 78.8, C-Cl in C=CC=C(Cl)C(=O)c1ccccc1 91.7; ΔH 155.0 - 170.5 = -15.5 kcal/mol

N=C(O)Cc1ccc(Cl)cc1 + Cl (hydrogen chloride) → ClCc1ccc(Cl)cc1 + N=CO; broken C-C in N=C(O)Cc1ccc(Cl)cc1 83.4, Cl-H in Cl (hydrogen chloride) 103.0; formed C-Cl in ClCc1ccc(Cl)cc1 71.1, C-H in N=CO 102.3; ΔH 186.4 - 173.4 = 13.0 kcal/mol